# Effects of one substituent, computed (isolated molecules, 298.15 K, from a machine-learned potential, ±3 kJ/mol)

## Addition of methanol to the carbonyl group with CO

substituent	molecule	product	reaction enthalpy (kJ/mol)
isopropyl	CC(C)CC(=O)c1cccc(N(C)C)c1	COC(O)(CC(C)C)c1cccc(N(C)C)c1	-24
H	CC(=O)c1cccc(N(C)C)c1	COC(C)(O)c1cccc(N(C)C)c1	-28
acetamido	CC(=O)NCC(=O)c1cccc(N(C)C)c1	COC(O)(CNC(C)=O)c1cccc(N(C)C)c1	-37
bromo	CN(C)c1cccc(C(=O)CBr)c1	COC(O)(CBr)c1cccc(N(C)C)c1	-44
trifluoromethyl	CN(C)c1cccc(C(=O)CC(F)(F)F)c1	COC(O)(CC(F)(F)F)c1cccc(N(C)C)c1	-34
vinyl	C=CCC(=O)c1cccc(N(C)C)c1	C=CCC(O)(OC)c1cccc(N(C)C)c1	-30
chloro	CN(C)c1cccc(C(=O)CCl)c1	COC(O)(CCl)c1cccc(N(C)C)c1	-46
phenyl	CN(C)c1cccc(C(=O)Cc2ccccc2)c1	COC(O)(Cc1ccccc1)c1cccc(N(C)C)c1	-37
tert-butyl	CN(C)c1cccc(C(=O)CC(C)(C)C)c1	COC(O)(CC(C)(C)C)c1cccc(N(C)C)c1	-21
methylthio	CSCC(=O)c1cccc(N(C)C)c1	COC(O)(CSC)c1cccc(N(C)C)c1	-41
fluoro	CN(C)c1cccc(C(=O)CF)c1	COC(O)(CF)c1cccc(N(C)C)c1	-47
methylsulfonyl	CN(C)c1cccc(C(=O)CS(C)(=O)=O)c1	COC(O)(CS(C)(=O)=O)c1cccc(N(C)C)c1	-34
cyclopropyl	CN(C)c1cccc(C(=O)CC2CC2)c1	COC(O)(CC1CC1)c1cccc(N(C)C)c1	-35
dimethylamino	CN(C)CC(=O)c1cccc(N(C)C)c1	COC(O)(CN(C)C)c1cccc(N(C)C)c1	-47
nitro	CN(C)c1cccc(C(=O)C[N+](=O)[O-])c1	COC(O)(C[N+](=O)[O-])c1cccc(N(C)C)c1	-51
methoxycarbonyl	COC(=O)CC(=O)c1cccc(N(C)C)c1	COC(=O)CC(O)(OC)c1cccc(N(C)C)c1	-46
carboxy	CN(C)c1cccc(C(=O)CC(=O)O)c1	COC(O)(CC(=O)O)c1cccc(N(C)C)c1	-43
carbamoyl	CN(C)c1cccc(C(=O)CC(N)=O)c1	COC(O)(CC(N)=O)c1cccc(N(C)C)c1	-40
ethynyl	C#CCC(=O)c1cccc(N(C)C)c1	C#CCC(O)(OC)c1cccc(N(C)C)c1	-38
hydroxy	CN(C)c1cccc(C(=O)CO)c1	COC(O)(CO)c1cccc(N(C)C)c1	-35
acetoxy	CC(=O)OCC(=O)c1cccc(N(C)C)c1	COC(O)(COC(C)=O)c1cccc(N(C)C)c1	-38
hydroxymethyl	CN(C)c1cccc(C(=O)CCO)c1	COC(O)(CCO)c1cccc(N(C)C)c1	-28
methoxy	COCC(=O)c1cccc(N(C)C)c1	COCC(O)(OC)c1cccc(N(C)C)c1	-45
mercapto	CN(C)c1cccc(C(=O)CS)c1	COC(O)(CS)c1cccc(N(C)C)c1	-46
cyano	CN(C)c1cccc(C(=O)CC#N)c1	COC(O)(CC#N)c1cccc(N(C)C)c1	-42
aminomethyl	CN(C)c1cccc(C(=O)CCN)c1	COC(O)(CCN)c1cccc(N(C)C)c1	-41
amino	CN(C)c1cccc(C(=O)CN)c1	COC(O)(CN)c1cccc(N(C)C)c1	-44
methyl	CCC(=O)c1cccc(N(C)C)c1	CCC(O)(OC)c1cccc(N(C)C)c1	-29
ethyl	CCCC(=O)c1cccc(N(C)C)c1	CCCC(O)(OC)c1cccc(N(C)C)c1	-26

## Bond dissociation enthalpy

substituent	molecule	product	bond dissociation enthalpy (kJ/mol)
ethyl	CCC(N)C(=O)OCC(F)(F)F	CCC(N)C(=O)O[CH]C(F)(F)F + [H]	418
methylsulfonyl	CS(=O)(=O)C(N)C(=O)OCC(F)(F)F	CS(=O)(=O)C(N)C(=O)O[CH]C(F)(F)F + [H]	420
acetoxy	CC(=O)OC(N)C(=O)OCC(F)(F)F	CC(=O)OC(N)C(=O)O[CH]C(F)(F)F + [H]	420
bromo	NC(Br)C(=O)OCC(F)(F)F	NC(Br)C(=O)O[CH]C(F)(F)F + [H]	421
vinyl	C=CC(N)C(=O)OCC(F)(F)F	C=CC(N)C(=O)O[CH]C(F)(F)F + [H]	422
methoxy	COC(N)C(=O)OCC(F)(F)F	COC(N)C(=O)O[CH]C(F)(F)F + [H]	419
ethynyl	C#CC(N)C(=O)OCC(F)(F)F	C#CC(N)C(=O)O[CH]C(F)(F)F + [H]	420
chloro	NC(Cl)C(=O)OCC(F)(F)F	NC(Cl)C(=O)O[CH]C(F)(F)F + [H]	421
dimethylamino	CN(C)C(N)C(=O)OCC(F)(F)F	CN(C)C(N)C(=O)O[CH]C(F)(F)F + [H]	419
H	NCC(=O)OCC(F)(F)F	NCC(=O)O[CH]C(F)(F)F + [H]	418
mercapto	NC(S)C(=O)OCC(F)(F)F	NC(S)C(=O)O[CH]C(F)(F)F + [H]	420
formyl	NC(C=O)C(=O)OCC(F)(F)F	NC(C=O)C(=O)O[CH]C(F)(F)F + [H]	421
cyclopropyl	NC(C(=O)OCC(F)(F)F)C1CC1	NC(C(=O)O[CH]C(F)(F)F)C1CC1 + [H]	419
acetyl	CC(=O)C(N)C(=O)OCC(F)(F)F	CC(=O)C(N)C(=O)O[CH]C(F)(F)F + [H]	418
methylthio	CSC(N)C(=O)OCC(F)(F)F	CSC(N)C(=O)O[CH]C(F)(F)F + [H]	420
nitro	NC(C(=O)OCC(F)(F)F)[N+](=O)[O-]	NC(C(=O)O[CH]C(F)(F)F)[N+](=O)[O-] + [H]	421
hydroxymethyl	NC(CO)C(=O)OCC(F)(F)F	NC(CO)C(=O)O[CH]C(F)(F)F + [H]	419
methyl	CC(N)C(=O)OCC(F)(F)F	CC(N)C(=O)O[CH]C(F)(F)F + [H]	418
fluoro	NC(F)C(=O)OCC(F)(F)F	NC(F)C(=O)O[CH]C(F)(F)F + [H]	421
hydroxy	NC(O)C(=O)OCC(F)(F)F	NC(O)C(=O)O[CH]C(F)(F)F + [H]	421
trifluoromethyl	NC(C(=O)OCC(F)(F)F)C(F)(F)F	NC(C(=O)O[CH]C(F)(F)F)C(F)(F)F + [H]	422
tert-butyl	CC(C)(C)C(N)C(=O)OCC(F)(F)F	CC(C)(C)C(N)C(=O)O[CH]C(F)(F)F + [H]	417
aminomethyl	NCC(N)C(=O)OCC(F)(F)F	NCC(N)C(=O)O[CH]C(F)(F)F + [H]	418
cyano	N#CC(N)C(=O)OCC(F)(F)F	N#CC(N)C(=O)O[CH]C(F)(F)F + [H]	423
benzyl	NC(Cc1ccccc1)C(=O)OCC(F)(F)F	NC(Cc1ccccc1)C(=O)O[CH]C(F)(F)F + [H]	418
phenyl	NC(C(=O)OCC(F)(F)F)c1ccccc1	NC(C(=O)O[CH]C(F)(F)F)c1ccccc1 + [H]	419
acetamido	CC(=O)NC(N)C(=O)OCC(F)(F)F	CC(=O)NC(N)C(=O)O[CH]C(F)(F)F + [H]	420
carboxy	NC(C(=O)O)C(=O)OCC(F)(F)F	NC(C(=O)O)C(=O)O[CH]C(F)(F)F + [H]	424
carbamoyl	NC(=O)C(N)C(=O)OCC(F)(F)F	NC(=O)C(N)C(=O)O[CH]C(F)(F)F + [H]	421
amino	NC(N)C(=O)OCC(F)(F)F	NC(N)C(=O)O[CH]C(F)(F)F + [H]	420
methoxycarbonyl	COC(=O)C(N)C(=O)OCC(F)(F)F	COC(=O)C(N)C(=O)O[CH]C(F)(F)F + [H]	423
isopropyl	CC(C)C(N)C(=O)OCC(F)(F)F	CC(C)C(N)C(=O)O[CH]C(F)(F)F + [H]	420

substituent	molecule	product	bond dissociation enthalpy (kJ/mol)
amino	Nc1cccc2cc(Cc3ccccc3)[nH]c12	Nc1c[c]cc2cc(Cc3ccccc3)[nH]c12 + [H]	472
formyl	O=Cc1cccc2cc(Cc3ccccc3)[nH]c12	O=Cc1c[c]cc2cc(Cc3ccccc3)[nH]c12 + [H]	474
hydroxymethyl	OCc1cccc2cc(Cc3ccccc3)[nH]c12	OCc1c[c]cc2cc(Cc3ccccc3)[nH]c12 + [H]	473
methoxy	COc1cccc2cc(Cc3ccccc3)[nH]c12	COc1c[c]cc2cc(Cc3ccccc3)[nH]c12 + [H]	472
vinyl	C=Cc1cccc2cc(Cc3ccccc3)[nH]c12	C=Cc1c[c]cc2cc(Cc3ccccc3)[nH]c12 + [H]	473
methylthio	CSc1cccc2cc(Cc3ccccc3)[nH]c12	CSc1c[c]cc2cc(Cc3ccccc3)[nH]c12 + [H]	472
ethynyl	C#Cc1cccc2cc(Cc3ccccc3)[nH]c12	C#Cc1c[c]cc2cc(Cc3ccccc3)[nH]c12 + [H]	473
mercapto	Sc1cccc2cc(Cc3ccccc3)[nH]c12	Sc1c[c]cc2cc(Cc3ccccc3)[nH]c12 + [H]	473
aminomethyl	NCc1cccc2cc(Cc3ccccc3)[nH]c12	NCc1c[c]cc2cc(Cc3ccccc3)[nH]c12 + [H]	472
bromo	Brc1cccc2cc(Cc3ccccc3)[nH]c12	Brc1c[c]cc2cc(Cc3ccccc3)[nH]c12 + [H]	473
ethyl	CCc1cccc2cc(Cc3ccccc3)[nH]c12	CCc1c[c]cc2cc(Cc3ccccc3)[nH]c12 + [H]	472
hydroxy	Oc1cccc2cc(Cc3ccccc3)[nH]c12	Oc1c[c]cc2cc(Cc3ccccc3)[nH]c12 + [H]	473
chloro	Clc1cccc2cc(Cc3ccccc3)[nH]c12	Clc1c[c]cc2cc(Cc3ccccc3)[nH]c12 + [H]	473
cyano	N#Cc1cccc2cc(Cc3ccccc3)[nH]c12	N#Cc1c[c]cc2cc(Cc3ccccc3)[nH]c12 + [H]	475
fluoro	Fc1cccc2cc(Cc3ccccc3)[nH]c12	Fc1c[c]cc2cc(Cc3ccccc3)[nH]c12 + [H]	474
H	c1ccc(Cc2cc3ccccc3[nH]2)cc1	[c]1ccc2[nH]c(Cc3ccccc3)cc2c1 + [H]	473
methyl	Cc1cccc2cc(Cc3ccccc3)[nH]c12	Cc1c[c]cc2cc(Cc3ccccc3)[nH]c12 + [H]	472